Enthalpies of isomers of C5H12N2O4S, calculated (isolated molecules, 298.15 K, ±0.2 kcal/mol):

isomer	ΔH relative to the lowest isomer listed (kcal/mol)
C[C@H](O[C@@H]1CNCO1)S(N)(=O)=O	0.2
C[C@H](O[C@H]1CNCO1)S(N)(=O)=O	0.0